Bond strengths of OCCN=C=S (computed, isolated molecules, 298.15 K, ±0.018 eV)

bond  radicals formed      bond dissociation enthalpy (eV)
C-N   [CH2]CO + [N]=C=S    3.242
C-C   [CH2]O + [CH2]N=C=S  3.389
C-H   OC[CH]N=C=S + [H]    3.963
C-H   O[CH]CN=C=S + [H]    4.143
C-O   [OH] + [CH2]CN=C=S   4.146
O-H   [O]CCN=C=S + [H]     4.627